## Calculated conformers (gas phase, atoms numbered as in the SMILES, hydrogens last, machine-learned potential, ±0.004 eV)

### CC(=O)N[N@@]1C[C@H]1c1ccc(N)cc1

conformer,shape,energy above the lowest (eV)
1,C1-C2-N4-N5 -18°; C2-N4-N5-C6 169°; C6-C7-C8-C9 150°; C10-C11-N12-H24 -27°,0.000
2,C1-C2-N4-N5 -17°; C2-N4-N5-C6 164°; C6-C7-C8-C9 155°; C10-C11-N12-H24 -157°,0.001
3,C1-C2-N4-N5 -16°; C2-N4-N5-C6 165°; C6-C7-C8-C9 155°; C10-C11-N12-H24 25°,0.012
4,C1-C2-N4-N5 166°; C2-N4-N5-C6 69°; C6-C7-C8-C9 2°; C10-C11-N12-H24 -26°,0.026
5,C1-C2-N4-N5 166°; C2-N4-N5-C6 71°; C6-C7-C8-C9 2°; C10-C11-N12-H24 26°,0.032

### CC(=O)N[N@@]1C[C@@H]1c1ccc([N+](=O)[O-])cc1

conformer,shape,energy above the lowest (eV)
1,C1-C2-N4-N5 -180°; C2-N4-N5-C6 -35°; C6-C7-C8-C9 130°; C10-C11-N12-O13 -1°,0.000
2,C1-C2-N4-N5 -164°; C2-N4-N5-C6 -141°; C6-C7-C8-C9 52°; C10-C11-N12-O13 -179°,0.015
3,C1-C2-N4-N5 -166°; C2-N4-N5-C6 -141°; C6-C7-C8-C9 -104°; C10-C11-N12-O13 -180°,0.027
4,C1-C2-N4-N5 26°; C2-N4-N5-C6 -163°; C6-C7-C8-C9 135°; C10-C11-N12-O13 0°,0.040

### CC(=O)N[N@@]1C[C@H]1c1ccc([N+](=O)[O-])cc1

conformer,shape,energy above the lowest (eV)
1,C1-C2-N4-N5 162°; C2-N4-N5-C6 69°; C6-C7-C8-C9 -175°; C10-C11-N12-O13 0°,0.000
2,C1-C2-N4-N5 -164°; C2-N4-N5-C6 -157°; C6-C7-C8-C9 -22°; C10-C11-N12-O13 1°,0.015
3,C1-C2-N4-N5 -16°; C2-N4-N5-C6 171°; C6-C7-C8-C9 152°; C10-C11-N12-O13 180°,0.032
4,C1-C2-N4-N5 -17°; C2-N4-N5-C6 172°; C6-C7-C8-C9 -37°; C10-C11-N12-O13 0°,0.033

### CC(=O)O[C@@H]1C[N@@]1B(O)O

conformer,shape,energy above the lowest (eV)
1,C1-C2-O4-C5 -177°; C2-O4-C5-C6 145°; C6-N7-B8-O9 -46°; N7-B8-O9-H17 -176°; N7-B8-O10-H18 0°; hydrogen bond O10-H···O3 2.00 Å,0.000
2,C1-C2-O4-C5 -178°; C2-O4-C5-C6 147°; C6-N7-B8-O9 -51°; N7-B8-O9-H17 0°; N7-B8-O10-H18 2°; hydrogen bond O10-H···O3 2.02 Å,0.099
3,C1-C2-O4-C5 -178°; C2-O4-C5-C6 -94°; C6-N7-B8-O9 -57°; N7-B8-O9-H17 -1°; N7-B8-O10-H18 175°,0.248

18
CC(=O)O[C@@H]1C[N@@]1B(O)O conformer 1, 0.000 eV
C -2.490 -0.658 1.836
C -1.129 -0.595 1.217
O -0.483 -1.556 0.875
O -0.708 0.674 1.061
C 0.545 0.769 0.408
C 0.772 1.912 -0.502
N 0.544 0.565 -0.986
B 1.388 -0.355 -1.702
O 2.099 0.102 -2.771
O 1.439 -1.663 -1.334
H -3.225 -0.663 1.033
H -2.673 0.206 2.467
H -2.587 -1.581 2.399
H 1.348 0.364 1.010
H -0.041 2.607 -0.660
H 1.771 2.323 -0.565
H 2.570 -0.612 -3.203
H 0.859 -1.839 -0.581

18
CC(=O)O[C@@H]1C[N@@]1B(O)O conformer 2, 0.099 eV
C -2.031 -2.145 -1.117
C -0.799 -1.451 -0.632
O 0.283 -1.493 -1.166
O -1.038 -0.747 0.493
C 0.093 -0.036 0.953
C -0.130 1.265 1.618
N 0.412 1.156 0.272
B 1.711 1.490 -0.277
O 2.287 2.708 -0.069
O 2.362 0.596 -1.057
H -2.747 -1.396 -1.451
H -2.489 -2.704 -0.306
H -1.775 -2.802 -1.940
H 0.888 -0.695 1.277
H -1.143 1.637 1.687
H 0.535 1.537 2.430
H 1.744 3.285 0.468
H 1.838 -0.205 -1.184

18
CC(=O)O[C@@H]1C[N@@]1B(O)O conformer 3, 0.248 eV
C 1.545 -2.938 -0.898
C 1.555 -1.485 -0.532
O 2.533 -0.796 -0.406
O 0.296 -1.024 -0.362
C 0.217 0.350 -0.052
C 0.164 0.761 1.370
N -1.014 0.736 0.508
B -1.852 1.823 0.096
O -2.486 2.631 1.000
O -2.049 2.024 -1.236
H 0.987 -3.502 -0.154
H 1.041 -3.066 -1.854
H 2.564 -3.300 -0.963
H 0.701 0.976 -0.789
H 0.209 -0.015 2.121
H 0.588 1.719 1.643
H -2.318 2.378 1.907
H -2.680 2.726 -1.399